# Calculated acidities (gas phase, 298.15 K, ±0.02 eV)

## COC(CB(O)O)(OC)S(C)=O

ion formed,atom,deprotonation enthalpy (eV)
COC(CB([O-])O)(OC)S(C)=O,O,15.449
[CH2-]S(=O)C(CB(O)O)(OC)OC,C,15.883

## O=CC1COC(=O)C1C1CO1

ion formed,atom,deprotonation enthalpy (eV)
O=C[C-]1COC(=O)C1C1CO1,C,14.985
O=CC1COC(=O)[C-]1C1CO1,C,15.021

## C#Cc1cccc2cc(C(=O)O)[nH]c12

ion formed,atom,deprotonation enthalpy (eV)
C#Cc1cccc2cc(C(=O)O)[n-]c12,N,14.399
C#Cc1cccc2cc(C(=O)[O-])[nH]c12,O,14.419
[C-]#Cc1cccc2cc(C(=O)O)[nH]c12,C,15.747